Geometry and vibrations, computed (isolated molecules, Å, at the energy minimum)

N#C[C@H](c1ncco1)[C@H]1CCCCN1, C10H13N3O:

27
N#C[C@H](c1ncco1)[C@H]1CCCCN1
C -4.03 -0.25 0.06
C -0.67 -1.10 -0.84
H 3.75 -0.33 -0.41
C -0.46 -1.40 -2.27
H -0.74 0.66 1.29
H 0.29 0.83 -0.92
H 3.52 1.13 1.61
C 0.23 0.19 1.12
O -2.42 0.56 -1.20
H -4.95 -0.42 0.58
H -0.56 -2.03 -0.28
H 0.23 -0.76 1.67
H 1.82 -0.96 -1.55
N -0.25 -1.62 -3.38
N 1.72 -0.72 -0.57
H 1.28 2.06 1.15
C 2.71 0.46 1.31
H 1.25 1.24 2.71
N -2.95 -1.13 0.16
C 2.81 0.17 -0.17
C -3.70 0.76 -0.76
C 0.41 -0.11 -0.36
H 2.78 1.12 -0.73
H 2.83 -0.47 1.86
C 1.35 1.08 1.63
H -4.19 1.64 -1.13
C -2.05 -0.60 -0.60

Vibrational wavenumbers, cm⁻¹: 44, 51, 71, 98, 110, 174, 238, 262, 304, 330, 340, 424, 448, 467, 486, 526, 601, 625, 740, 770, 801, 813, 837, 866, 876, 890, 926, 932, 948, 951, 994, 1021, 1080, 1086, 1102, 1120, 1130, 1152, 1163, 1165, 1180, 1239, 1245, 1282, 1296, 1306, 1315, 1350, 1372, 1374, 1389, 1393, 1396, 1424, 1477, 1489, 1498, 1511, 1516, 1563, 1628, 2293, 2944, 2948, 3025, 3034, 3043, 3084, 3088, 3093, 3096, 3097, 3280, 3311, 3510
Zero-point energy: 141.6 kcal/mol
Entropy at 298.15 K (vibrations below 60 cm^-1 counted as 60): 462.5 J/(mol K)
Rotational constants (GHz): 1.155, 0.486, 0.379

N#C[C@H](c1ncnc(O)n1)[N+](=O)[O-], C5H3N5O3:

16
N#C[C@H](c1ncnc(O)n1)[N+](=O)[O-]
C -0.13 0.07 0.05
N 0.56 -1.02 0.34
H 1.56 -2.58 -0.58
H -1.04 1.82 0.87
O 1.50 1.70 1.51
N -0.43 0.54 -1.15
N 0.54 1.25 2.11
C -0.63 0.87 1.23
C 0.99 -1.68 -0.74
O -0.23 0.20 -3.36
N -2.47 -0.45 2.53
O 0.43 1.12 3.31
C 0.05 -0.22 -2.14
N 0.76 -1.33 -2.00
H 0.17 -0.43 -3.97
C -1.64 0.14 1.99

Vibrational wavenumbers, cm⁻¹: 18, 49, 83, 132, 147, 192, 235, 288, 367, 414, 464, 486, 504, 581, 590, 596, 699, 743, 805, 852, 874, 918, 994, 1011, 1024, 1054, 1164, 1234, 1291, 1307, 1326, 1373, 1380, 1463, 1513, 1620, 1630, 1641, 2309, 3123, 3209, 3785
Zero-point energy: 62.2 kcal/mol
Entropy at 298.15 K (vibrations below 60 cm^-1 counted as 60): 434.1 J/(mol K)
Rotational constants (GHz): 1.535, 0.544, 0.501

N#C[C@H](c1nn[nH]n1)c1nc(OCN)nnc1Cl, C7H6ClN9O:

24
N#C[C@H](c1nn[nH]n1)c1nc(OCN)nnc1Cl
N 2.63 -1.34 -0.02
H -3.50 2.10 -1.48
H 0.13 -2.25 1.92
C -1.81 3.20 -1.38
N 2.56 -3.07 1.39
C 0.99 -0.52 2.71
N -0.23 0.63 0.57
H -1.52 4.23 -1.23
Cl -0.62 -3.09 -0.65
N -3.21 3.05 -1.29
H -1.45 2.84 -2.34
H -3.58 3.37 -0.42
C -0.75 -1.38 -0.54
H 4.37 -2.04 -0.84
C -0.12 -0.67 0.51
N 3.63 -3.21 0.65
C -0.96 1.20 -0.41
N 1.23 0.12 3.64
O -1.03 2.51 -0.34
C 0.70 -1.39 1.56
N 3.64 -2.17 -0.16
N -1.47 -0.77 -1.44
N -1.59 0.56 -1.39
C 1.97 -1.93 0.97

Vibrational wavenumbers, cm⁻¹: 25, 37, 46, 66, 77, 96, 110, 133, 200, 214, 225, 282, 313, 326, 360, 392, 438, 454, 456, 478, 499, 606, 614, 638, 669, 707, 738, 765, 786, 803, 822, 849, 898, 939, 999, 1042, 1050, 1062, 1112, 1125, 1134, 1183, 1196, 1236, 1251, 1263, 1288, 1314, 1370, 1385, 1400, 1402, 1483, 1490, 1512, 1538, 1554, 1597, 1670, 2307, 3072, 3112, 3180, 3548, 3645, 3653
Zero-point energy: 100.4 kcal/mol
Entropy at 298.15 K (vibrations below 60 cm^-1 counted as 60): 535.1 J/(mol K)
Rotational constants (GHz): 0.673, 0.244, 0.212

N#C[C@]1(B(O)O)[C@H](C=O)C[C@@](F)(B(O)O)[C@@H]1CCO, C9H14B2FNO6:

33
N#C[C@]1(B(O)O)[C@H](C=O)C[C@@](F)(B(O)O)[C@@H]1CCO
H -0.57 3.00 2.01
O -0.96 1.78 3.56
H 1.35 2.53 0.69
H 2.32 1.22 1.36
H -2.18 -1.60 -1.11
O -3.07 -0.50 1.50
C -0.31 -0.73 -1.77
F 0.90 1.78 -1.47
O -0.70 -3.05 -1.08
C 1.40 1.45 0.84
O 3.35 -0.71 -0.35
B -1.76 -0.72 1.26
H -3.39 0.35 1.19
B 2.72 0.23 -1.09
C -0.49 2.00 2.47
H 2.69 1.33 -2.67
C -1.28 -1.90 -1.66
C -0.78 0.33 0.56
H -1.61 -2.19 -2.66
H 0.47 0.13 2.30
C 0.24 -0.27 -0.44
N -2.36 2.14 -0.48
H -1.83 -2.46 2.11
H -0.80 0.10 -2.28
H 4.17 -1.02 -0.75
H -0.67 -2.91 -0.13
C 0.18 0.94 1.63
C -1.60 1.37 -0.06
O 3.25 0.66 -2.26
H 0.52 -1.05 -2.40
C 1.34 0.79 -0.55
H 0.70 -1.12 0.08
O -1.20 -1.91 1.63

Vibrational wavenumbers, cm⁻¹: 24, 30, 46, 52, 65, 72, 102, 121, 138, 149, 154, 172, 180, 204, 244, 276, 286, 324, 340, 349, 391, 418, 438, 444, 463, 499, 510, 531, 556, 576, 580, 589, 609, 645, 654, 673, 708, 711, 781, 859, 875, 911, 947, 970, 992, 1010, 1027, 1037, 1046, 1054, 1056, 1074, 1080, 1105, 1114, 1135, 1154, 1164, 1226, 1234, 1257, 1299, 1318, 1336, 1348, 1361, 1374, 1402, 1406, 1419, 1428, 1431, 1450, 1463, 1481, 1484, 1520, 1774, 2268, 2938, 2993, 3038, 3050, 3060, 3087, 3092, 3102, 3122, 3800, 3825, 3838, 3840, 3854
Zero-point energy: 158.2 kcal/mol
Entropy at 298.15 K (vibrations below 60 cm^-1 counted as 60): 605.8 J/(mol K)
Rotational constants (GHz): 0.475, 0.336, 0.269

N#C[C@]1(B(O)O)[C@@H](C=O)C[C@](F)(B(O)O)[C@H]1CCO, C9H14B2FNO6:

33
N#C[C@]1(B(O)O)[C@@H](C=O)C[C@](F)(B(O)O)[C@H]1CCO
H 0.64 -3.58 -1.13
C 0.82 -1.21 -0.15
H 1.27 -1.58 1.92
H -0.34 -0.62 -2.55
H 3.20 -1.83 -2.44
C 0.22 0.11 -0.63
H 1.05 0.69 -1.05
C 1.11 0.55 1.53
O 1.40 -3.25 -1.60
O 1.63 0.15 3.83
H -2.12 2.59 -1.14
B 1.69 -1.98 -1.24
C -0.18 0.81 0.71
C -0.36 2.24 0.50
O -1.33 -0.44 2.57
C -0.83 -0.09 -1.73
O 2.72 -1.30 -1.80
C -1.43 1.18 -2.32
H -0.65 1.92 -2.51
B -1.51 0.18 1.38
O -2.73 0.29 0.83
F -0.27 -2.06 0.19
N -0.52 3.37 0.30
H 1.86 1.27 1.19
C 1.01 0.79 3.02
H -1.91 0.94 -3.26
H -2.15 -0.80 2.92
H 0.37 1.64 3.33
C 1.56 -0.87 1.15
H 2.64 -0.92 1.03
H -2.76 0.79 -0.00
O -2.43 1.74 -1.46
H -1.64 -0.73 -1.38

Vibrational wavenumbers, cm⁻¹: 45, 47, 64, 92, 93, 105, 119, 127, 147, 163, 170, 187, 201, 212, 223, 276, 295, 312, 329, 373, 384, 416, 427, 449, 486, 503, 518, 526, 543, 567, 582, 587, 623, 645, 672, 700, 741, 801, 852, 858, 867, 910, 937, 956, 988, 1020, 1025, 1034, 1046, 1065, 1076, 1088, 1103, 1119, 1128, 1151, 1158, 1173, 1221, 1235, 1280, 1299, 1312, 1330, 1345, 1354, 1385, 1398, 1417, 1420, 1429, 1430, 1459, 1467, 1483, 1490, 1516, 1781, 2264, 2940, 3008, 3018, 3028, 3049, 3085, 3096, 3106, 3137, 3532, 3806, 3841, 3851, 3852
Zero-point energy: 158.6 kcal/mol
Entropy at 298.15 K (vibrations below 60 cm^-1 counted as 60): 589.3 J/(mol K)
Rotational constants (GHz): 0.437, 0.377, 0.275

N#C[C@]1(B(O)O)CCCC[C@H]1C(F)F, C8H12BF2NO2:

26
N#C[C@]1(B(O)O)CCCC[C@H]1C(F)F
C -0.23 -0.13 0.84
O 1.79 -0.54 2.44
H -0.25 -2.89 0.39
O 2.16 0.70 0.51
H -0.30 1.81 -2.63
C -0.66 1.25 -1.77
H -0.71 1.83 1.65
H -1.98 1.11 0.68
H -0.17 -0.69 -2.60
C -0.44 2.05 -0.49
H 1.14 -1.02 2.96
C 0.03 -0.11 -1.70
H 0.61 2.30 -0.40
N -1.39 -1.47 2.78
H -1.74 1.09 -1.92
B 1.31 -0.01 1.29
F -0.13 -2.96 -1.59
C -0.90 1.27 0.73
H 3.05 0.71 0.88
H -1.55 -1.04 -0.60
C -0.92 -0.87 1.91
C -0.47 -0.90 -0.49
H -1.00 2.99 -0.53
F 1.48 -2.22 -0.30
C 0.12 -2.29 -0.43
H 1.11 0.03 -1.63

Vibrational wavenumbers, cm⁻¹: 58, 74, 87, 122, 137, 139, 175, 209, 240, 259, 318, 332, 351, 420, 442, 458, 517, 547, 548, 564, 571, 614, 656, 698, 726, 812, 848, 878, 924, 947, 974, 1009, 1037, 1056, 1068, 1083, 1085, 1120, 1129, 1169, 1174, 1207, 1243, 1287, 1298, 1330, 1343, 1364, 1378, 1394, 1399, 1406, 1419, 1432, 1444, 1494, 1496, 1501, 1514, 2266, 3020, 3021, 3025, 3056, 3068, 3080, 3087, 3096, 3113, 3121, 3835, 3840
Zero-point energy: 130.3 kcal/mol
Entropy at 298.15 K (vibrations below 60 cm^-1 counted as 60): 478.3 J/(mol K)
Rotational constants (GHz): 0.734, 0.708, 0.561